Conformers, calculated (isolated molecules, atoms numbered as in the SMILES, hydrogens last, ±0.4 kJ/mol):

CC(=O)N[C@@H](F)Cc1cccs1

conformer: shape | ΔE (kJ/mol)
1: C1-C2-N4-C5 -171°; C2-N4-C5-F6 88°; N4-C5-C7-C8 -51°; C5-C7-C8-C9 104° | 0.00
2: C1-C2-N4-C5 14°; C2-N4-C5-F6 72°; N4-C5-C7-C8 -51°; C5-C7-C8-C9 103° | 5.52
3: C1-C2-N4-C5 -179°; C2-N4-C5-F6 98°; N4-C5-C7-C8 64°; C5-C7-C8-C9 78° | 5.96
4: C1-C2-N4-C5 12°; C2-N4-C5-F6 80°; N4-C5-C7-C8 71°; C5-C7-C8-C9 94° | 9.87
5: C1-C2-N4-C5 14°; C2-N4-C5-F6 72°; N4-C5-C7-C8 176°; C5-C7-C8-C9 84° | 10.80

COC(=O)/C=C\CC(C)C

1: C1-O2-C3-O4 0°; O2-C3-C5-C6 173°; C5-C6-C7-C8 110°; C6-C7-C8-C9 -66° | 0.00
2: C1-O2-C3-O4 0°; O2-C3-C5-C6 171°; C5-C6-C7-C8 88°; C6-C7-C8-C9 61° | 0.66
3: C1-O2-C3-O4 0°; O2-C3-C5-C6 178°; C5-C6-C7-C8 105°; C6-C7-C8-C9 -67° | 2.78
4: C1-O2-C3-O4 0°; O2-C3-C5-C6 173°; C5-C6-C7-C8 107°; C6-C7-C8-C9 59° | 2.80
5: C1-O2-C3-O4 0°; O2-C3-C5-C6 -6°; C5-C6-C7-C8 87°; C6-C7-C8-C9 61° | 7.28